Conformers of CC(C)c1nc(C(=O)O)ns1 (computed, isolated molecules, atoms numbered as in the SMILES, hydrogens last, ±0.004 eV):

conformer: shape, relative energy (eV)
1: C1-C2-C4-N5 61°; N5-C6-C7-O8 0°; C6-C7-O9-H19 0°; hydrogen bond O9-H···N10 2.07 Å, 0.000
2: C1-C2-C4-N5 62°; N5-C6-C7-O8 -180°; C6-C7-O9-H19 0°; hydrogen bond O9-H···N5 2.05 Å, 0.013
3: C1-C2-C4-N5 -116°; N5-C6-C7-O8 -1°; C6-C7-O9-H19 0°; hydrogen bond O9-H···N10 2.08 Å, 0.032
4: C1-C2-C4-N5 -118°; N5-C6-C7-O8 180°; C6-C7-O9-H19 0°; hydrogen bond O9-H···N5 2.05 Å, 0.036
5: C1-C2-C4-N5 61°; N5-C6-C7-O8 2°; C6-C7-O9-H19 -180°, 0.042